# Tautomeric equilibria, calculated (isolated molecules, 298.15 K, from a machine-learned potential, ±2 kJ/mol)

tautomer A,tautomer B,ΔH (A to B) (kJ/mol),ΔG (A to B) (kJ/mol)
CC(=O)OCC(C)C(=O)N=[N+]=[N-],CC(=O)OCC(C)=C(O)N=[N+]=[N-],53,56
CC(=O)OCC(C)C(=O)N=[N+]=[N-],C=C(O)OCC(C)=C(O)N=[N+]=[N-],185,187
CC(=O)OCC(C)C(=O)N=[N+]=[N-],C=C(O)OCC(C)C(=O)N=[N+]=[N-],108,110